Reaction enthalpies from bond strengths, calculated (gas phase, 298.15 K, bond dissociation enthalpies in kJ/mol, ±2 kJ/mol)

C=CCNC(=O)COO + [H][H] → CNC(=O)COO + C=C; broken C-C in C=CCNC(=O)COO 391.6, H-H in [H][H] 435.4; formed C-H in CNC(=O)COO 391.8, C-H in C=C 462.1; ΔH 827.0 - 853.9 = -26.9 kJ/mol

C#CC1COC(=O)C1 + F → C#CF + O=C1CCCO1; broken C-C in C#CC1COC(=O)C1 512.3, F-H in F 570.3; formed C-F in C#CF 542.4, C-H in O=C1CCCO1 413.0; ΔH 1082.6 - 955.4 = 127.2 kJ/mol

CC(N)(S)C#N + OO → CC(N)(O)S + N#CO; broken C-C in CC(N)(S)C#N 440.5, O-O in OO 209.5; formed C-O in CC(N)(O)S 379.4, C-O in N#CO 491.9; ΔH 650.0 - 871.3 = -221.3 kJ/mol

C#CCC(C)(C)CC + CCl → CC + C#CCC(C)(C)CCl; broken C-C in C#CCC(C)(C)CC 375.2, C-Cl in CCl 349.7; formed C-C in CC 376.5, C-Cl in C#CCC(C)(C)CCl 361.2; ΔH 724.9 - 737.7 = -12.8 kJ/mol

C1CC(CCC2CC2)C1 + N → NCCC1CC1 + C1CCC1; broken C-C in C1CC(CCC2CC2)C1 377.4, N-H in N 448.6; formed C-N in NCCC1CC1 358.1, C-H in C1CCC1 417.6; ΔH 826.0 - 775.7 = 50.3 kJ/mol

Clc1nsc(Cl)n1 + [H][H] → Cl + Clc1ncsn1; broken Cl-C in Clc1nsc(Cl)n1 394.2, H-H in [H][H] 435.4; formed Cl-H in Cl 431.1, C-H in Clc1ncsn1 474.3; ΔH 829.6 - 905.4 = -75.8 kJ/mol

CC(O)c1ccncc1 + [H][H] → OCc1ccncc1 + C; broken C-C in CC(O)c1ccncc1 314.9, H-H in [H][H] 435.4; formed C-H in OCc1ccncc1 346.5, C-H in C 438.0; ΔH 750.3 - 784.5 = -34.2 kJ/mol